**Bond dissociation enthalpies, computed (gas phase, 298.15 K, from a machine-learned potential, ±0.6 kcal/mol)**

**C=C(OC(C)=O)C1CO1**

bond: radicals formed | bond dissociation enthalpy (kcal/mol)
- C-O: C=C([O])C1CO1 + acetyl radical (C[C]=O) | 72.5
- C-C: C=C(O[C]=O)C1CO1 + methyl radical ([CH3]) | 95.3
- C-H: C=C(OC(C)=O)[C]1CO1 + hydrogen atom ([H]) | 96.8
- C-O: C=[C]C1CO1 + CC([O])=O | 97.6
- C-H: [CH2]C(=O)OC(=C)C1CO1 + hydrogen atom ([H]) | 98.5
- C-H: C=C(OC(C)=O)C1[CH]O1 + hydrogen atom ([H]) | 104.6
- C-C: C=[C]OC(C)=O + [CH]1CO1 | 108.2
- C-H: [CH]=C(OC(C)=O)C1CO1 + hydrogen atom ([H]) | 115.0

**CC(C)c1cccc(S(=O)(=O)NCCO)c1**

- N-S: CC(C)c1cccc([S](=O)=O)c1 + [NH]CCO | 74.0
- C-C: methyl radical ([CH3]) + C[CH]c1cccc(S(=O)(=O)NCCO)c1 | 77.7
- C-C: [CH2]NS(=O)(=O)c1cccc(C(C)C)c1 + [CH2]O | 83.8
- C-S: CC(C)c1c[c]ccc1 + O=[S](=O)NCCO | 85.5
- C-H: C[C](C)c1cccc(S(=O)(=O)NCCO)c1 + hydrogen atom ([H]) | 85.9
- C-N: CC(C)c1cccc(S([NH])(=O)=O)c1 + [CH2]CO | 93.7
- C-H: CC(C)c1cccc(S(=O)(=O)N[CH]CO)c1 + hydrogen atom ([H]) | 94.4
- C-H: CC(C)c1cccc(S(=O)(=O)NC[CH]O)c1 + hydrogen atom ([H]) | 94.9
- C-O: [CH2]CNS(=O)(=O)c1cccc(C(C)C)c1 + hydroxyl radical ([OH]) | 96.0
- N-H: CC(C)c1cccc(S(=O)(=O)[N]CCO)c1 + hydrogen atom ([H]) | 100.8
- C-H: [CH2]C(C)c1cccc(S(=O)(=O)NCCO)c1 + hydrogen atom ([H]) | 101.8
- C-C: isopropyl radical (C[CH]C) + O=S(=O)(NCCO)c1c[c]ccc1 | 101.9
- O-H: CC(C)c1cccc(S(=O)(=O)NCC[O])c1 + hydrogen atom ([H]) | 106.1
- C-H: CC(C)c1[c]ccc(S(=O)(=O)NCCO)c1 + hydrogen atom ([H]) | 112.1
- C-H: CC(C)c1c[c]cc(S(=O)(=O)NCCO)c1 + hydrogen atom ([H]) | 112.8
- C-H: CC(C)c1[c]c(S(=O)(=O)NCCO)ccc1 + hydrogen atom ([H]) | 113.5
- C-H: CC(C)c1cc[c]c(S(=O)(=O)NCCO)c1 + hydrogen atom ([H]) | 114.7

**COC1CCC(Cc2ccccc2)C1**

- C-C: COC1C[CH]CC1 + benzyl radical ([CH2]c1ccccc1) | 75.1
- C-O: methyl radical ([CH3]) + [O]C1CCC(Cc2ccccc2)C1 | 82.7
- C-O: methoxy radical (C[O]) + [CH]1CCC(Cc2ccccc2)C1 | 84.1
- C-H: COC1CCC([CH]c2ccccc2)C1 + hydrogen atom ([H]) | 88.1
- C-H: CO[C]1CCC(Cc2ccccc2)C1 + hydrogen atom ([H]) | 93.9
- C-H: [CH2]OC1CCC(Cc2ccccc2)C1 + hydrogen atom ([H]) | 95.3
- C-H: COC1CC[C](Cc2ccccc2)C1 + hydrogen atom ([H]) | 95.6
- C-H: COC1C[CH]C(Cc2ccccc2)C1 + hydrogen atom ([H]) | 97.0
- C-H: COC1[CH]CC(Cc2ccccc2)C1 + hydrogen atom ([H]) | 97.1
- C-H: COC1[CH]C(Cc2ccccc2)CC1 + hydrogen atom ([H]) | 98.1
- C-C: [CH2]C1CCC(OC)C1 + phenyl radical ([c]1ccccc1) | 103.0
- C-H: COC1CCC(Cc2c[c]ccc2)C1 + hydrogen atom ([H]) | 112.4
- C-H: COC1CCC(Cc2[c]cccc2)C1 + hydrogen atom ([H]) | 112.5
- C-H: COC1CCC(Cc2cc[c]cc2)C1 + hydrogen atom ([H]) | 112.9